Computed interaction energies (gas phase, molecules kept rigid in the shapes that they have in contact, zero with the same shapes far apart, ±0.004 eV):

C#CCC(=C)O and CCl (chloromethane), H···Cl:

| distance (Å) | energy (eV) |
| --- | --- |
| 2.07 | -0.112 |
| 2.27 | -0.233 |
| 2.47 | -0.260 |
| 2.67 | -0.245 |
| 2.87 | -0.214 |
| 3.17 | -0.165 |
| 3.47 | -0.123 |
| 3.97 | -0.075 |
| 4.47 | -0.047 |
| 5.47 | -0.020 |
| 6.47 | -0.011 |
| 8.47 | -0.004 |

C[S@@](=O)[C@@H](O)Cl and FC(F)F (fluoroform), O···C:

| distance (Å) | energy (eV) |
| --- | --- |
| 2.70 | -0.142 |
| 2.90 | -0.262 |
| 3.10 | -0.289 |
| 3.30 | -0.274 |
| 3.50 | -0.243 |
| 3.80 | -0.192 |
| 4.10 | -0.148 |
| 4.60 | -0.096 |
| 5.10 | -0.063 |
| 6.10 | -0.031 |
| 7.10 | -0.017 |
| 9.10 | -0.007 |

CO[C@@H](Cl)CN and Clc1ccccc1 (chlorobenzene), Cl···C:

| distance (Å) | energy (eV) |
| --- | --- |
| 3.66 | -0.103 |
| 3.86 | -0.182 |
| 4.06 | -0.200 |
| 4.26 | -0.190 |
| 4.46 | -0.168 |
| 4.76 | -0.131 |
| 5.06 | -0.099 |
| 5.56 | -0.061 |
| 6.06 | -0.038 |
| 7.06 | -0.017 |
| 8.06 | -0.008 |
| 10.06 | -0.003 |

C#N (hydrogen cyanide) and FC(F)F (fluoroform), N···H:

| distance (Å) | energy (eV) |
| --- | --- |
| 1.99 | -0.070 |
| 2.19 | -0.128 |
| 2.39 | -0.141 |
| 2.59 | -0.133 |
| 2.79 | -0.119 |
| 3.09 | -0.096 |
| 3.39 | -0.077 |
| 3.89 | -0.053 |
| 4.39 | -0.038 |
| 5.39 | -0.022 |
| 6.39 | -0.014 |
| 8.39 | -0.007 |

C[C@@H](F)CN and C1CCOC1 (tetrahydrofuran), N···O:

| distance (Å) | energy (eV) |
| --- | --- |
| 2.71 | -0.111 |
| 2.91 | -0.234 |
| 3.11 | -0.261 |
| 3.31 | -0.247 |
| 3.51 | -0.217 |
| 3.81 | -0.169 |
| 4.11 | -0.128 |
| 4.61 | -0.081 |
| 5.11 | -0.052 |
| 6.11 | -0.025 |
| 7.11 | -0.013 |
| 9.11 | -0.005 |

C=C(C)[P@@H]CN and COC=O (methyl formate), N···C:

| distance (Å) | energy (eV) |
| --- | --- |
| 2.80 | -0.117 |
| 3.00 | -0.210 |
| 3.20 | -0.231 |
| 3.40 | -0.219 |
| 3.60 | -0.193 |
| 3.90 | -0.151 |
| 4.20 | -0.114 |
| 4.70 | -0.071 |
| 5.20 | -0.045 |
| 6.20 | -0.020 |
| 7.20 | -0.010 |
| 9.20 | -0.004 |